Calculated positions (Å), molecules relaxed and distorted. Atoms in the order of the SMILES, hydrogens last

## COc1ccc([C@H](Br)Cc2ccco2)cc1

222.4 kJ/mol higher:
atom  x (Å)   y (Å)   z (Å)
C1    -1.178  -3.400  -2.645
O2    -1.740  -3.073  -1.328
C3    -0.829  -2.217  -0.636
C4    0.404   -1.795  -1.067
C5    1.111   -0.972  -0.150
C6    0.576   -0.556  0.990
C7    1.401   0.433   1.793
Br8   1.783   -0.399  3.614
C9    0.589   1.686   2.166
C10   0.381   2.445   0.917
C11   -0.822  2.708   0.183
C12   -0.462  3.331   -1.038
C13   0.888   3.536   -0.977
O14   1.328   2.916   0.209
C15   -0.619  -0.964  1.359
C16   -1.348  -1.765  0.592
H17   -0.315  -4.087  -2.503
H18   -1.033  -2.617  -3.337
H19   -1.954  -4.128  -3.031
H20   0.828   -2.030  -1.992
H21   2.081   -0.642  -0.482
H22   2.355   0.581   1.435
H23   1.259   2.402   2.749
H24   -0.222  1.489   2.645
H25   -1.745  2.473   0.423
H26   -1.018  3.716   -1.833
H27   1.713   3.950   -1.562
H28   -1.095  -0.733  2.407
H29   -2.336  -2.169  0.867

Relaxed:
atom  x (Å)   y (Å)   z (Å)
C1    -1.195  -3.470  -2.630
O2    -1.686  -3.047  -1.373
C3    -0.883  -2.233  -0.641
C4    0.374   -1.798  -1.041
C5    1.105   -0.956  -0.201
C6    0.604   -0.545  1.024
C7    1.383   0.412   1.870
Br8   1.836   -0.407  3.604
C9    0.653   1.725   2.147
C10   0.353   2.440   0.881
C11   -0.791  2.682   0.193
C12   -0.408  3.383   -0.997
C13   0.938   3.506   -0.941
O14   1.424   2.936   0.196
C15   -0.662  -0.998  1.414
C16   -1.397  -1.831  0.596
H17   -0.283  -4.059  -2.519
H18   -1.000  -2.619  -3.284
H19   -1.975  -4.088  -3.063
H20   0.796   -2.097  -1.988
H21   2.082   -0.614  -0.519
H22   2.349   0.612   1.415
H23   1.268   2.346   2.799
H24   -0.283  1.522   2.665
H25   -1.781  2.390   0.495
H26   -1.048  3.745   -1.781
H27   1.667   3.956   -1.588
H28   -1.064  -0.708  2.376
H29   -2.374  -2.188  0.890

## CC[C@H]1C[C@@H]1/C=C/c1ccc(Cl)cc1

684.1 kJ/mol higher:
atom  x (Å)   y (Å)   z (Å)
C1    3.161   -1.243  2.389
C2    2.703   -2.260  1.637
C3    1.836   -2.047  0.390
C4    0.817   -2.899  0.036
C5    0.318   -1.655  0.498
C6    -0.001  -0.629  -0.274
C7    -1.053  0.350   0.277
C8    -1.635  1.338   -0.790
C9    -2.539  2.356   -0.038
C10   -2.987  3.449   -0.742
C11   -2.794  3.644   -2.003
Cl12  -3.524  4.781   -2.979
C13   -2.030  2.559   -2.849
C14   -1.282  1.504   -2.014
H15   2.228   -0.475  2.730
H16   3.802   -0.543  1.744
H17   3.684   -1.410  3.297
H18   3.499   -3.021  1.337
H19   1.932   -2.843  2.333
H20   2.475   -1.461  -0.371
H21   0.649   -3.917  0.247
H22   0.666   -2.937  -1.188
H23   -0.045  -1.634  1.509
H24   0.287   -0.552  -1.263
H25   -1.474  0.206   1.143
H26   -2.653  2.172   1.097
H27   -3.749  4.184   -0.190
H28   -1.731  2.804   -3.768
H29   -0.630  0.932   -2.504

Relaxed:
atom  x (Å)   y (Å)   z (Å)
C1    3.147   -1.170  2.409
C2    2.637   -2.404  1.676
C3    1.873   -2.050  0.429
C4    0.809   -2.962  -0.090
C5    0.423   -1.646  0.554
C6    -0.115  -0.569  -0.286
C7    -1.047  0.303   0.123
C8    -1.626  1.395   -0.663
C9    -2.456  2.321   -0.025
C10   -3.032  3.380   -0.717
C11   -2.776  3.518   -2.071
Cl12  -3.491  4.828   -2.950
C13   -1.959  2.612   -2.738
C14   -1.394  1.559   -2.034
H15   2.318   -0.524  2.697
H16   3.814   -0.590  1.771
H17   3.695   -1.442  3.310
H18   3.472   -3.058  1.418
H19   1.982   -2.983  2.334
H20   2.438   -1.502  -0.317
H21   0.605   -3.864  0.468
H22   0.674   -3.046  -1.159
H23   0.005   -1.710  1.551
H24   0.291   -0.500  -1.290
H25   -1.417  0.216   1.140
H26   -2.652  2.212   1.033
H27   -3.672  4.090   -0.213
H28   -1.776  2.732   -3.796
H29   -0.773  0.854   -2.567

## O=C(O)[C@@H]1NC(=O)[C@H]1Cc1ccccc1

Relaxed:
atom  x (Å)   y (Å)   z (Å)
O1    1.596   3.582   1.448
C2    0.715   3.002   0.875
O3    -0.363  3.616   0.346
C4    0.644   1.520   0.634
N5    1.789   0.768   1.108
C6    2.183   0.324   -0.124
O7    3.079   -0.384  -0.496
C8    1.026   1.073   -0.812
C9    0.030   0.239   -1.608
C10   -0.584  -0.879  -0.808
C11   -1.847  -0.732  -0.238
C12   -2.404  -1.748  0.533
C13   -1.698  -2.927  0.741
C14   -0.438  -3.085  0.172
C15   0.116   -2.068  -0.596
H16   -0.260  4.559   0.524
H17   -0.319  1.136   0.968
H18   2.227   0.724   2.012
H19   1.402   1.902   -1.412
H20   -0.754  0.894   -1.988
H21   0.563   -0.167  -2.469
H22   -2.403  0.182   -0.405
H23   -3.386  -1.620  0.964
H24   -2.128  -3.720  1.337
H25   0.114   -4.001  0.326
H26   1.100   -2.191  -1.030

729.4 kJ/mol higher:
atom  x (Å)   y (Å)   z (Å)
O1    1.590   3.509   1.455
C2    0.675   3.101   0.701
O3    -0.398  3.723   0.398
C4    0.709   1.511   0.504
N5    1.683   0.794   1.044
C6    2.258   0.394   -0.193
O7    3.120   -0.343  -0.479
C8    0.842   1.045   -0.630
C9    0.029   0.192   -1.630
C10   -0.526  -0.864  -0.749
C11   -1.778  -0.742  -0.091
C12   -2.397  -1.596  0.594
C13   -1.622  -3.005  0.722
C14   -0.439  -3.132  0.116
C15   0.153   -2.042  -0.476
H16   -0.190  4.584   0.548
H17   -0.176  1.136   0.887
H18   2.182   0.791   2.017
H19   1.417   1.869   -1.340
H20   -0.711  0.912   -2.089
H21   0.534   -0.246  -2.554
H22   -2.377  0.092   -0.399
H23   -3.350  -1.632  1.047
H24   -2.300  -3.845  1.476
H25   0.145   -4.034  0.434
H26   0.989   -2.078  -1.019

## NC[C@H]1C[C@@H]1/C=C/Br

Relaxed:
atom  x (Å)   y (Å)   z (Å)
N1    1.559   0.852   -1.707
C2    0.100   0.905   -1.649
C3    -0.355  0.639   -0.244
C4    -1.727  0.091   0.014
C5    -0.510  -0.786  0.203
C6    -0.121  -1.229  1.562
C7    0.813   -0.616  2.283
Br8   1.281   -1.176  4.020
H9    1.890   1.050   -2.642
H10   1.878   -0.079  -1.472
H11   -0.212  1.905   -1.954
H12   -0.397  0.192   -2.320
H13   0.028   1.335   0.489
H14   -2.238  0.424   0.905
H15   -2.363  -0.114  -0.836
H16   -0.373  -1.535  -0.570
H17   -0.628  -2.093  1.973
H18   1.375   0.239   1.943

32.7 kJ/mol higher:
atom  x (Å)   y (Å)   z (Å)
N1    1.559   0.852   -1.707
C2    0.100   0.905   -1.649
C3    -0.355  0.639   -0.244
C4    -1.727  0.091   0.014
C5    -0.510  -0.786  0.203
C6    -0.121  -1.229  1.562
C7    0.757   -0.701  2.317
Br8   1.281   -1.176  4.020
H9    1.890   1.050   -2.642
H10   1.878   -0.079  -1.472
H11   -0.212  1.905   -1.954
H12   -0.397  0.192   -2.320
H13   0.028   1.335   0.489
H14   -2.238  0.424   0.905
H15   -2.363  -0.114  -0.836
H16   -0.373  -1.535  -0.570
H17   -0.628  -2.093  1.973
H18   1.375   0.239   1.943

## N[C@H](OC(F)(F)F)C(=O)NCc1ccccc1

Relaxed:
atom  x (Å)   y (Å)   z (Å)
N1    -2.627  -0.557  0.604
C2    -2.287  -0.787  -0.763
O3    -2.132  -2.182  -1.086
C4    -3.196  -2.754  -1.654
F5    -2.956  -4.040  -1.810
F6    -3.495  -2.228  -2.844
F7    -4.309  -2.624  -0.901
C8    -0.962  -0.113  -1.155
O9    -0.289  -0.521  -2.079
N10   -0.685  0.987   -0.423
C11   0.521   1.765   -0.644
C12   1.647   1.354   0.270
C13   2.274   0.119   0.089
C14   3.290   -0.282  0.948
C15   3.693   0.548   1.991
C16   3.079   1.780   2.170
C17   2.057   2.179   1.312
H18   -1.990  -1.051  1.215
H19   -3.565  -0.873  0.802
H20   -3.066  -0.363  -1.398
H21   -1.271  1.165   0.375
H22   0.801   1.615   -1.686
H23   0.284   2.818   -0.497
H24   1.957   -0.521  -0.724
H25   3.771   -1.238  0.801
H26   4.486   0.236   2.657
H27   3.389   2.430   2.976
H28   1.579   3.141   1.452

666.0 kJ/mol higher:
atom  x (Å)   y (Å)   z (Å)
N1    -2.644  -0.554  0.716
C2    -2.417  -0.832  -0.703
O3    -2.064  -2.179  -1.108
C4    -3.084  -2.825  -1.737
F5    -2.896  -4.076  -1.748
F6    -3.461  -2.185  -2.814
F7    -4.401  -2.578  -0.818
C8    -1.032  -0.125  -1.029
O9    -0.391  -0.444  -2.147
N10   -0.703  1.013   -0.472
C11   0.494   1.607   -0.642
C12   1.681   1.399   0.304
C13   2.347   0.124   0.080
C14   3.317   -0.363  0.835
C15   3.683   0.533   1.998
C16   3.127   1.837   2.267
C17   2.046   2.287   1.453
H18   -1.992  -1.044  1.131
H19   -3.543  -0.758  0.861
H20   -2.931  -0.547  -1.371
H21   -1.149  1.173   0.461
H22   0.784   1.762   -1.708
H23   0.300   2.800   -0.527
H24   1.953   -0.508  -0.865
H25   3.730   -1.150  0.748
H26   4.442   0.145   2.606
H27   3.427   2.423   3.136
H28   1.583   3.094   1.512